Conformers (computed, isolated molecules, atoms numbered as in the SMILES, hydrogens last, from a machine-learned potential, ±0.1 kcal/mol):

Cc1ccc(/C=C\C=C\C(C)(C)C)cc1:

| conformer | shape | energy above the lowest (kcal/mol) |
| --- | --- | --- |
| 1 | C4-C5-C6-C7 40°; C6-C7-C8-C9 -175°; C8-C9-C10-C11 0° | 0.00 |
| 2 | C4-C5-C6-C7 142°; C6-C7-C8-C9 177°; C8-C9-C10-C11 -119° | 0.02 |
| 3 | C4-C5-C6-C7 -41°; C6-C7-C8-C9 174°; C8-C9-C10-C11 119° | 0.03 |
| 4 | C4-C5-C6-C7 -41°; C6-C7-C8-C9 177°; C8-C9-C10-C11 -117° | 0.06 |
| 5 | C4-C5-C6-C7 46°; C6-C7-C8-C9 40°; C8-C9-C10-C11 117° | 3.68 |

CN(C)[C@@H]1[C@@H]2[C@@H]3CC[C@H](C(=O)O)C[C@@H]3C[C@@]2(OC(F)(F)F)[C@@H]1Cl:

| conformer | shape | energy above the lowest (kcal/mol) |
| --- | --- | --- |
| 1 | C1-N2-C4-C5 -70°; C8-C9-C10-O11 -20°; C9-C10-O12-H38 178°; C15-C16-O17-C18 58°; C16-O17-C18-F19 20° | 0.00 |
| 2 | C1-N2-C4-C5 171°; C8-C9-C10-O11 -111°; C9-C10-O12-H38 -178°; C15-C16-O17-C18 57°; C16-O17-C18-F19 22° | 0.29 |
| 3 | C1-N2-C4-C5 -81°; C8-C9-C10-O11 -20°; C9-C10-O12-H38 177°; C15-C16-O17-C18 63°; C16-O17-C18-F19 18° | 0.35 |
| 4 | C1-N2-C4-C5 -81°; C8-C9-C10-O11 -117°; C9-C10-O12-H38 -179°; C15-C16-O17-C18 62°; C16-O17-C18-F19 141° | 0.75 |